Calculated tautomeric equilibria (isolated molecules, 298.15 K, ±0.3 kcal/mol)

tautomer A	tautomer B	ΔH (A to B) (kcal/mol)	ΔG (A to B) (kcal/mol)
O=C1CC(Br)N1	OC1=NC(Br)C1	15.9	16.2
O=C1CC(Br)N1	OC1=CC(Br)N1	31.3	31.5